**Calculated conformers of FC(F)[C@H](Cl)CC[SiH3] (gas phase, atoms numbered as in the SMILES, hydrogens last, ±0.4 kJ/mol)**

conformer: shape | ΔE (kJ/mol)
1: F1-C2-C4-Cl5 -171°; C2-C4-C6-C7 -173°; C4-C6-C7-Si8 178° | 0.0
2: F1-C2-C4-Cl5 -68°; C2-C4-C6-C7 57°; C4-C6-C7-Si8 176° | 2.0
3: F1-C2-C4-Cl5 72°; C2-C4-C6-C7 -176°; C4-C6-C7-Si8 65° | 2.3
4: F1-C2-C4-Cl5 62°; C2-C4-C6-C7 -173°; C4-C6-C7-Si8 177° | 5.4
5: F1-C2-C4-Cl5 -178°; C2-C4-C6-C7 64°; C4-C6-C7-Si8 173° | 6.4